Enthalpies of homolysis (calculated, isolated molecules, 298.15 K, some bonds left out, ±0.6 kcal/mol)

C=CC(OC(=O)CF)c1ccncc1

| bond | radicals formed | enthalpy of homolysis (kcal/mol) |
| --- | --- | --- |
| C-C | [CH]=C + O=C(CF)O[CH]c1ccncc1 | 87.8 |
| C-O | C=C[CH]c1ccncc1 + [O]C(=O)CF | 68.9 |
| C-O | C=CC([O])c1ccncc1 + O=[C]CF | 100.0 |
| C-C | C=CC(O[C]=O)c1ccncc1 + [CH2]F | 90.9 |
| C-F | [CH2]C(=O)OC(C=C)c1ccncc1 + [F] | 104.3 |
| C-C | C=C[CH]OC(=O)CF + [c]1ccncc1 | 86.1 |
| C-H | [CH]=CC(OC(=O)CF)c1ccncc1 + [H] | 112.0 |
| C-H | C=[C]C(OC(=O)CF)c1ccncc1 + [H] | 110.0 |
| C-H | C=C[C](OC(=O)CF)c1ccncc1 + [H] | 80.0 |
| C-H | C=CC(OC(=O)[CH]F)c1ccncc1 + [H] | 93.4 |
| C-H | C=CC(OC(=O)CF)c1[c]cncc1 + [H] | 113.6 |
| C-H | C=CC(OC(=O)CF)c1c[c]ncc1 + [H] | 107.4 |

C=CC(OC(=O)CN(C)C)Oc1ccccc1

| bond | radicals formed | enthalpy of homolysis (kcal/mol) |
| --- | --- | --- |
| C-C | [CH]=C + CN(C)CC(=O)O[CH]Oc1ccccc1 | 101.3 |
| C-O | C=CC([O])Oc1ccccc1 + CN(C)C[C]=O | 96.2 |
| C-C | C=CC(O[C]=O)Oc1ccccc1 + [CH2]N(C)C | 83.5 |
| C-N | [CH2]C(=O)OC(C=C)Oc1ccccc1 + C[N]C | 74.2 |
| C-N | C=CC(OC(=O)C[N]C)Oc1ccccc1 + [CH3] | 79.9 |
| C-O | C=C[CH]OC(=O)CN(C)C + [O]c1ccccc1 | 55.2 |
| C-O | C=CC([O])OC(=O)CN(C)C + [c]1ccccc1 | 101.3 |
| C-H | [CH]=CC(OC(=O)CN(C)C)Oc1ccccc1 + [H] | 112.3 |
| C-H | C=[C]C(OC(=O)CN(C)C)Oc1ccccc1 + [H] | 111.4 |
| C-H | C=C[C](OC(=O)CN(C)C)Oc1ccccc1 + [H] | 86.8 |
| C-H | C=CC(OC(=O)[CH]N(C)C)Oc1ccccc1 + [H] | 80.1 |
| C-H | [CH2]N(C)CC(=O)OC(C=C)Oc1ccccc1 + [H] | 94.3 |
| C-H | C=CC(OC(=O)CN(C)C)Oc1[c]cccc1 + [H] | 112.9 |
| C-H | C=CC(OC(=O)CN(C)C)Oc1c[c]ccc1 + [H] | 112.7 |
| C-H | C=CC(OC(=O)CN(C)C)Oc1cc[c]cc1 + [H] | 113.7 |

C=CC(OC(=O)CN(C)C)[N+](=O)[O-]

| bond | radicals formed | enthalpy of homolysis (kcal/mol) |
| --- | --- | --- |
| C-C | [CH]=C + CN(C)CC(=O)O[CH][N+](=O)[O-] | 100.4 |
| C-O | C=CC([O])[N+](=O)[O-] + CN(C)C[C]=O | 98.0 |
| C-C | C=CC(O[C]=O)[N+](=O)[O-] + [CH2]N(C)C | 87.2 |
| C-N | [CH2]C(=O)OC(C=C)[N+](=O)[O-] + C[N]C | 74.4 |
| C-N | C=CC(OC(=O)C[N]C)[N+](=O)[O-] + [CH3] | 79.7 |
| C-H | [CH]=CC(OC(=O)CN(C)C)[N+](=O)[O-] + [H] | 112.3 |
| C-H | C=[C]C(OC(=O)CN(C)C)[N+](=O)[O-] + [H] | 112.0 |
| C-H | C=C[C](OC(=O)CN(C)C)[N+](=O)[O-] + [H] | 85.7 |
| C-H | C=CC(OC(=O)[CH]N(C)C)[N+](=O)[O-] + [H] | 79.1 |
| C-H | [CH2]N(C)CC(=O)OC(C=C)[N+](=O)[O-] + [H] | 93.1 |
| C-N | C=C[CH]OC(=O)CN(C)C + O=[N+][O-] | 44.5 |

C=CC(OC(=O)CN)C1CO1

| bond | radicals formed | enthalpy of homolysis (kcal/mol) |
| --- | --- | --- |
| C-C | [CH]=C + NCC(=O)O[CH]C1CO1 | 96.9 |
| C-O | C=CC([O])C1CO1 + NC[C]=O | 99.9 |
| C-C | C=CC(O[C]=O)C1CO1 + [CH2]N | 86.5 |
| C-N | [CH2]C(=O)OC(C=C)C1CO1 + [NH2] | 82.0 |
| C-C | C=C[CH]OC(=O)CN + [CH]1CO1 | 79.5 |
| C-H | [CH]=CC(OC(=O)CN)C1CO1 + [H] | 111.6 |
| C-H | C=[C]C(OC(=O)CN)C1CO1 + [H] | 110.2 |
| C-H | C=C[C](OC(=O)CN)C1CO1 + [H] | 83.8 |
| C-H | C=CC(OC(=O)[CH]N)C1CO1 + [H] | 80.5 |
| N-H | C=CC(OC(=O)C[NH])C1CO1 + [H] | 100.6 |
| C-H | C=CC(OC(=O)CN)[C]1CO1 + [H] | 103.6 |
| C-H | C=CC(OC(=O)CN)C1[CH]O1 + [H] | 104.2 |

C=CC(OC(=O)CO)c1ccc([N+](=O)[O-])cc1

| bond | radicals formed | enthalpy of homolysis (kcal/mol) |
| --- | --- | --- |
| C-C | [CH]=C + O=C(CO)O[CH]c1ccc([N+](=O)[O-])cc1 | 89.3 |
| C-O | C=C[CH]c1ccc([N+](=O)[O-])cc1 + [O]C(=O)CO | 69.3 |
| C-O | C=CC([O])c1ccc([N+](=O)[O-])cc1 + O=[C]CO | 102.1 |
| C-C | C=CC(O[C]=O)c1ccc([N+](=O)[O-])cc1 + [CH2]O | 90.9 |
| C-O | [CH2]C(=O)OC(C=C)c1ccc([N+](=O)[O-])cc1 + [OH] | 90.5 |
| C-C | C=C[CH]OC(=O)CO + O=[N+]([O-])c1cc[c]cc1 | 87.4 |
| C-H | [CH]=CC(OC(=O)CO)c1ccc([N+](=O)[O-])cc1 + [H] | 112.3 |
| C-H | C=[C]C(OC(=O)CO)c1ccc([N+](=O)[O-])cc1 + [H] | 109.8 |
| C-H | C=C[C](OC(=O)CO)c1ccc([N+](=O)[O-])cc1 + [H] | 81.6 |
| C-H | C=CC(OC(=O)[CH]O)c1ccc([N+](=O)[O-])cc1 + [H] | 84.4 |
| O-H | C=CC(OC(=O)C[O])c1ccc([N+](=O)[O-])cc1 + [H] | 109.3 |
| C-H | C=CC(OC(=O)CO)c1[c]cc([N+](=O)[O-])cc1 + [H] | 114.3 |
| C-H | C=CC(OC(=O)CO)c1c[c]c([N+](=O)[O-])cc1 + [H] | 115.8 |

C=CC(OC(=O)COC(C)=O)S(C)=O

| bond | radicals formed | enthalpy of homolysis (kcal/mol) |
| --- | --- | --- |
| C-C | [CH]=C + CC(=O)OCC(=O)O[CH]S(C)=O | 100.8 |
| C-O | C=C[CH]S(C)=O + CC(=O)OCC([O])=O | 74.8 |
| C-C | C=CC(O[C]=O)S(C)=O + [CH2]OC(C)=O | 91.5 |
| C-O | [CH2]C(=O)OC(C=C)S(C)=O + CC([O])=O | 83.0 |
| C-O | C=CC(OC(=O)C[O])S(C)=O + C[C]=O | 102.1 |
| C-C | C=CC(OC(=O)CO[C]=O)S(C)=O + [CH3] | 96.6 |
| C-S | C=C[CH]OC(=O)COC(C)=O + C[S]=O | 36.6 |
| C-S | C=CC(OC(=O)COC(C)=O)[S]=O + [CH3] | 55.6 |
| C-H | [CH]=CC(OC(=O)COC(C)=O)S(C)=O + [H] | 112.4 |
| C-H | C=[C]C(OC(=O)COC(C)=O)S(C)=O + [H] | 110.2 |
| C-H | C=C[C](OC(=O)COC(C)=O)S(C)=O + [H] | 86.6 |
| C-H | C=CC(OC(=O)[CH]OC(C)=O)S(C)=O + [H] | 93.2 |
| C-H | [CH2]C(=O)OCC(=O)OC(C=C)S(C)=O + [H] | 98.3 |
| C-H | [CH2]S(=O)C(C=C)OC(=O)COC(C)=O + [H] | 101.9 |

C=CC(OC(=O)COC(C)=O)c1ccc(C)cc1

| bond | radicals formed | enthalpy of homolysis (kcal/mol) |
| --- | --- | --- |
| C-C | [CH]=C + CC(=O)OCC(=O)O[CH]c1ccc(C)cc1 | 87.9 |
| C-O | C=C[CH]c1ccc(C)cc1 + CC(=O)OCC([O])=O | 69.7 |
| C-O | C=CC([O])c1ccc(C)cc1 + CC(=O)OC[C]=O | 101.2 |
| C-C | C=CC(O[C]=O)c1ccc(C)cc1 + [CH2]OC(C)=O | 90.5 |
| C-O | [CH2]C(=O)OC(C=C)c1ccc(C)cc1 + CC([O])=O | 83.1 |
| C-O | C=CC(OC(=O)C[O])c1ccc(C)cc1 + C[C]=O | 101.5 |
| C-C | C=CC(OC(=O)CO[C]=O)c1ccc(C)cc1 + [CH3] | 95.9 |
| C-C | C=C[CH]OC(=O)COC(C)=O + Cc1cc[c]cc1 | 87.7 |
| C-C | C=CC(OC(=O)COC(C)=O)c1cc[c]cc1 + [CH3] | 103.4 |
| C-H | [CH]=CC(OC(=O)COC(C)=O)c1ccc(C)cc1 + [H] | 111.6 |
| C-H | C=[C]C(OC(=O)COC(C)=O)c1ccc(C)cc1 + [H] | 109.5 |
| C-H | C=C[C](OC(=O)COC(C)=O)c1ccc(C)cc1 + [H] | 78.8 |
| C-H | C=CC(OC(=O)[CH]OC(C)=O)c1ccc(C)cc1 + [H] | 93.5 |
| C-H | [CH2]C(=O)OCC(=O)OC(C=C)c1ccc(C)cc1 + [H] | 98.8 |
| C-H | C=CC(OC(=O)COC(C)=O)c1[c]cc(C)cc1 + [H] | 113.4 |
| C-H | C=CC(OC(=O)COC(C)=O)c1c[c]c(C)cc1 + [H] | 112.7 |
| C-H | [CH2]c1ccc(C(C=C)OC(=O)COC(C)=O)cc1 + [H] | 89.5 |

C=CC(OC(=O)COC)C(=O)OC

| bond | radicals formed | enthalpy of homolysis (kcal/mol) |
| --- | --- | --- |
| C-C | [CH]=C + COCC(=O)O[CH]C(=O)OC | 94.1 |
| C-O | C=C[CH]C(=O)OC + COCC([O])=O | 70.1 |
| C-O | C=CC([O])C(=O)OC + COC[C]=O | 101.7 |
| C-C | C=CC(O[C]=O)C(=O)OC + [CH2]OC | 89.6 |
| C-O | [CH2]C(=O)OC(C=C)C(=O)OC + C[O] | 79.8 |
| C-O | C=CC(OC(=O)C[O])C(=O)OC + [CH3] | 85.5 |
| C-C | C=C[CH]OC(=O)COC + CO[C]=O | 75.6 |
| C-O | C=CC([C]=O)OC(=O)COC + C[O] | 101.2 |
| C-O | C=CC(OC(=O)COC)C([O])=O + [CH3] | 90.0 |
| C-H | [CH]=CC(OC(=O)COC)C(=O)OC + [H] | 112.2 |
| C-H | C=[C]C(OC(=O)COC)C(=O)OC + [H] | 111.2 |
| C-H | C=C[C](OC(=O)COC)C(=O)OC + [H] | 82.3 |
| C-H | C=CC(OC(=O)[CH]OC)C(=O)OC + [H] | 88.3 |
| C-H | [CH2]OCC(=O)OC(C=C)C(=O)OC + [H] | 97.5 |
| C-H | [CH2]OC(=O)C(C=C)OC(=O)COC + [H] | 100.1 |